Reaction thermochemistry (computed, isolated molecules, 298.15 K, ±2 kJ/mol)

reaction: type; heat of reaction (kJ/mol); ΔG (kJ/mol)
C1=CC1C1CO1 + water (O) = OCC(O)C1C=C1: opening of the epoxide with water; -92; -48
C1=CC1C1CO1 + hydrogen bromide (Br) = BrC1CC1C1CO1: addition of hydrogen bromide to the C=C bond; -168; -121
CC(=O)c1cc[nH]n1 + methane (C) = ethane (CC) + O=Cc1cc[nH]n1: exchange of groups with methane; 42; 41
CC(=O)c1cc[nH]n1 + methylamine (CN) = CN=C(C)c1cc[nH]n1 + water (O): imine formation with methylamine; -4; 1
C#CCSCC(C)C + hydrogen ([H][H]) = C=CCSCC(C)C: hydrogenation of the C#C bond to C=C; -176; -139
C#CCSCC(C)C + methane (C) = C#CCSCCC + ethane (CC): exchange of groups with methane; 19; 14
CCCC(C)(C)C#N + water (O) = CCCC(C)(C)C(N)=O: addition of water to the C≡N bond; -66; -20
CCCC(C)(C)C#N + chlorine (ClCl) = CC(C)(C#N)CCCCl + hydrogen chloride (Cl): chlorination of a saturated carbon; -121; -118